## Computed electron affinities of radicals (gas phase, 298.15 K, ±0.02 eV)

radical                                        anion                                           electron affinity (eV)
[NH]Cc1ccc(F)s1                                [NH-]Cc1ccc(F)s1                                1.352
C=Cn1ccc(N(NC(O)c2coc(C(CO)[N]O)n2)C(N)=O)n1   C=Cn1ccc(N(NC(O)c2coc(C(CO)[N-]O)n2)C(N)=O)n1   1.491
COCC[C](C)C(=O)O                               COCC[C-](C)C(=O)O                               1.567
C=Cn1ccc(N(NC(O)c2coc(C(CO)N[O])n2)C(N)=O)n1   C=Cn1ccc(N(NC(O)c2coc(C(CO)N[O-])n2)C(N)=O)n1   1.626
O=C([CH]S)C=CCCO                               O=C(C=CCCO)[CH-]S                               2.331
C=Cn1ccc(N([N]C(O)c2coc(C(CO)NO)n2)C(N)=O)n1   C=Cn1ccc(N([N-]C(O)c2coc(C(CO)NO)n2)C(N)=O)n1   2.471
[O]CCC=CC(=O)CS                                O=C(C=CCC[O-])CS                                2.527
[O]Cc1nc(F)cs1                                 [O-]Cc1nc(F)cs1                                 2.726
C=Cn1ccc(N(NC(O)c2coc(C(C[O])NO)n2)C(N)=O)n1   C=Cn1ccc(N(NC(O)c2coc(C(C[O-])NO)n2)C(N)=O)n1   2.759
O=C(C=CCCO)C[S]                                O=C(C=CCCO)C[S-]                                2.826
CSC1=NC(SC)=N[N]1                              CSc1n[n-]c(SC)n1                                2.916
C=Cn1ccc(N(NC([O])c2coc(C(CO)NO)n2)C(N)=O)n1   C=Cn1ccc(N(NC([O-])c2coc(C(CO)NO)n2)C(N)=O)n1   3.409
COCCC(C)C([O])=O                               COCCC(C)C(=O)[O-]                               3.451
C=Cn1ccc(N(NC(O)c2coc(C(CO)NO)n2)C([NH])=O)n1  C=Cn1ccc(N(NC(O)c2coc(C(CO)NO)n2)C([NH-])=O)n1  3.594